Computed reaction thermochemistry (gas phase, 298.15 K, machine-learned potential, ±0.03 eV):

reaction	type	reaction enthalpy (eV)	Gibbs energy of reaction (eV)
C=Cc1ccc(N)o1 + nitric acid, O[N+](=O)[O-] -> C=Cc1cc([N+](=O)[O-])c(N)o1 + water, O	nitration of the aromatic ring with nitric acid	-1.508	-1.430
C=Cc1ccc(N)o1 + hydrogen, [H][H] -> CCc1ccc(N)o1	hydrogenation of the C=C bond	-1.146	-0.789
C=Cc1ccc(N)o1 + hydrogen bromide, Br -> Nc1ccc(CCBr)o1	addition of hydrogen bromide to the C=C bond	-0.575	-0.141
C=Cc1ccc(N)o1 + 1,3-butadiene, C=CC=C -> Nc1ccc(C2CC=CCC2)o1	Diels-Alder reaction with 1,3-butadiene	-1.547	-0.927